# Enthalpies of isomers (calculated, gas phase, 298.15 K, ±0.19 kcal/mol)

## C6H10ClNO

| isomer | enthalpy above the lowest of these (kcal/mol) |
| --- | --- |
| NC[C@H](C=O)/C=C/CCl | 0.0 |
| NC[C@H](C=O)/C=C\CCl | 1.3 |

## C7H11FO

| isomer | enthalpy above the lowest of these (kcal/mol) |
| --- | --- |
| C[C@H]1CCC(=O)[C@H](F)C1 | 0.0 |
| C[C@H]1CCC(=O)[C@@H](F)C1 | 0.4 |

## C9H17F2N3O

| isomer | enthalpy above the lowest of these (kcal/mol) |
| --- | --- |
| CC(=O)N[C@H]1C[C@@H](C(F)F)CC[C@@H]1NN | 0.0 |
| CC(=O)N[C@H]1C[C@@H](C(F)F)CC[C@H]1NN | 1.8 |
| CC(=O)N[C@H]1C[C@H](C(F)F)CC[C@H]1NN | 3.5 |